Electron affinities of radicals (computed, isolated molecules, 298.15 K, from a machine-learned potential, ±0.5 kcal/mol):

radical: anion | electron affinity (kcal/mol)
C=C[C](C=O)N(C)C: C=C[C-](C=O)N(C)C | 36.2
C=C[C](C=O)C1CCC1: C=C[C-](C=O)C1CCC1 | 43.5
[CH2]C(=O)NC(C=C)C=O: C=CC(C=O)NC([CH2-])=O | 47.0
C=C[C](C=O)Oc1ccccc1: C=C[C-](C=O)Oc1ccccc1 | 49.1
C=C[C](C=O)NC(C)=O: C=C[C-](C=O)NC(C)=O | 50.0
C=C[C](C=O)C=COC(F)(F)F: C=C[C-](C=O)C=COC(F)(F)F | 50.5
[CH2]C(=O)CC(C=C)C=O: C=CC(C=O)CC([CH2-])=O | 51.6
C=C[C](C=O)[Si](C)(C)C: C=C[C-](C=O)[Si](C)(C)C | 52.3
C=C[C](C=O)CC(C)=O: C=C[C-](C=O)CC(C)=O | 52.9
C=CC([CH]C(C)=O)C=O: C=CC(C=O)[CH-]C(C)=O | 53.2
C=C[C](C=O)S(C)=O: C=C[C-](C=O)S(C)=O | 60.2
[CH2]S(=O)(=O)C(C=C)C=O: C=CC(C=O)S([CH2-])(=O)=O | 62.0
C=C[C](C=O)c1ccc(C#N)cc1: C=C[C-](C=O)c1ccc(C#N)cc1 | 62.5
C=C[C](C=O)C=O: C=C[C-](C=O)C=O | 64.1
C=C[C](C=O)S(C)(=O)=O: C=C[C-](C=O)S(C)(=O)=O | 71.0